## Geometry, calculated (isolated molecules, Å, at the energy minimum)

### O=C1[C@H](C2CC2)CC[C@@H]1c1ccc([N+](=O)[O-])cc1, C14H15NO3

Rotational constants (GHz): 0.948, 0.210, 0.207

33
O=C1[C@H](C2CC2)CC[C@@H]1c1ccc([N+](=O)[O-])cc1
C 2.4048 1.1281 2.2230
C -1.1582 -0.3520 -0.5339
O -0.3673 -0.3502 2.3441
C 1.9043 -2.3538 0.4867
H -2.5529 -0.3409 1.0990
H -4.0584 1.3407 0.0572
H 1.4866 -0.9552 -1.0904
H -0.8556 -2.2536 0.3506
N -3.7292 2.5137 -2.3013
C 0.2755 -0.9230 1.5001
H 3.6857 -0.4314 1.3574
C -1.7072 1.1232 -2.3765
H 1.8860 -1.7905 2.6155
H -1.4967 1.5414 -3.3477
O -3.4405 2.9215 -3.4170
H 1.5601 -3.3416 0.7989
C -0.8686 0.1842 -1.7886
H 2.9729 1.5842 0.1161
H 2.9423 -2.4458 0.1722
H 0.0121 -0.1332 -2.3263
C 1.7307 -1.3498 1.6305
H 3.2642 1.6432 2.6231
C 0.9992 -1.8113 -0.6245
O -4.7049 2.8732 -1.6594
C 2.2321 1.0954 0.7301
C -2.3198 0.0649 0.1265
C 2.6473 -0.1485 1.4751
H 0.7877 -2.5447 -1.4000
C -2.8393 1.5211 -1.6882
H 1.5060 1.1873 2.8181
C -0.2568 -1.3631 0.1213
C -3.1635 1.0058 -0.4424
H 1.2214 1.1605 0.3507

### O=C(Nc1cccnc1)Nc1ccc2n[nH]nc2c1, C12H10N6O

Rotational constants (GHz): 0.786, 0.188, 0.159

29
O=C(Nc1cccnc1)Nc1ccc2n[nH]nc2c1
H -0.5407 0.0230 -0.0017
N -0.7485 0.9936 -0.1655
C 2.1646 -1.9916 0.6263
N 3.0972 -3.9743 0.1474
C 2.7558 -2.3507 -1.7308
C -1.9751 1.4487 0.3357
C -4.3902 2.0505 1.4465
H 2.9787 -4.5252 2.0918
C 2.2536 -1.1042 -1.9799
H -2.4594 -0.5262 1.0397
N 2.7930 -3.8018 1.4181
C -2.7884 0.5064 0.9729
C 0.1114 1.6861 -0.9736
H -4.0412 4.0647 0.8043
C -2.4230 2.7652 0.2649
C 2.6996 -2.8065 -0.3956
H 3.1631 -2.9664 -2.5184
C 1.6829 -0.6904 0.3652
C -3.6552 3.0562 0.8362
H 1.3416 -0.0492 1.1642
N 1.2597 1.0004 -1.3327
H 2.2473 -0.7160 -2.9894
H -1.8294 3.5184 -0.2239
H -5.3522 2.2588 1.8943
N -3.9665 0.7851 1.5182
H 1.7497 1.4664 -2.0771
O -0.0825 2.8128 -1.3862
C 1.7147 -0.2717 -0.9443
N 2.2392 -2.6621 1.7933

### C=Cc1c(C(F)F)nnc2ccncc12, C10H7F2N3

Rotational constants (GHz): 1.172, 0.456, 0.353

22
C=Cc1c(C(F)F)nnc2ccncc12
H 0.9989 -2.2335 -0.5729
C 0.8925 -1.7627 0.3944
N -0.0819 1.4417 1.9622
C 0.7666 -0.5880 2.8663
H 0.0390 0.4609 -2.7851
F -2.0144 2.1508 -2.0025
C 0.3518 -0.4449 0.4776
C -0.2475 -0.2055 -1.9834
H -1.1251 -2.0711 -1.5028
C -0.9281 2.6180 -1.3354
H 0.7369 -0.1367 3.8467
H 1.5566 -2.4699 3.4872
F 0.0400 2.8306 -2.2700
H -1.1780 3.5672 -0.8693
C 0.3318 0.1621 1.7495
H -0.8788 -1.7163 -3.2985
C -0.4613 1.6270 -0.3078
N -0.4469 2.1543 0.9387
C -0.1159 0.3199 -0.6154
N 1.3107 -2.4434 1.4308
C -0.7669 -1.4011 -2.2719
C 1.2198 -1.8594 2.6616

### N#Cc1ccc2cccc(F)c2c1, C11H6FN

Rotational constants (GHz): 1.638, 0.586, 0.432

19
N#Cc1ccc2cccc(F)c2c1
H -0.2139 -0.2866 -2.7574
H 1.1321 -1.2338 1.9275
H 1.2130 -2.2316 -2.2434
N 2.7610 -3.8932 0.3717
C 0.8393 -1.0263 0.9095
C -1.2120 2.0519 1.3815
C -0.3657 0.3711 -0.7083
H -1.5281 2.6884 2.1939
H -2.2113 3.1738 -0.1627
F -0.0593 0.6989 2.8990
C 2.0868 -2.9755 0.1603
C -0.4289 0.9665 1.6384
C -1.5907 2.3149 0.0467
C 0.0245 0.0914 0.6265
C 0.0811 -0.4945 -1.7382
H -1.4736 1.7022 -1.9947
C 1.2545 -1.8411 -0.1182
C 0.8721 -1.5740 -1.4575
C -1.1809 1.4974 -0.9745

### CC(C)C/C(O)=C/c1ccccc1, C12H16O

Rotational constants (GHz): 2.352, 0.332, 0.319

29
CC(C)C/C(O)=C/c1ccccc1
H -2.4231 -1.6278 4.0986
C -1.6681 -1.9933 3.4031
H -0.0353 -1.4415 -1.1645
C 1.6118 0.0226 -2.8415
H -2.1082 0.4561 0.9916
C -1.2240 -0.8936 2.4484
O 0.9566 0.6459 1.2393
C 1.2270 2.7457 -2.4769
H 2.6789 0.5646 -4.6158
H -0.7937 -0.0756 3.0303
C -2.4066 -0.3546 1.6554
C 0.7017 1.8380 -1.5618
H -3.1814 0.0198 2.3242
C 0.8987 0.4606 -1.7190
H 0.6988 -1.8025 2.1305
C 0.3683 -0.5222 -0.7632
H -0.5197 -2.2712 0.9435
H -0.8290 -2.3769 3.9840
C 1.9464 2.2945 -3.5758
H -2.8455 -1.1437 1.0408
H -2.1013 -2.8277 2.8476
H 2.3513 2.9980 -4.2888
C 2.1292 0.9266 -3.7585
H 1.3745 1.2319 0.5991
H 0.0938 2.2017 -0.7427
C 0.4066 -0.4096 0.5742
C -0.1288 -1.4309 1.5202
H 1.7634 -1.0389 -2.9859
H 1.0576 3.8040 -2.3364

### CC(C)C/C(O)=C\c1ccccc1, C12H16O

Rotational constants (GHz): 1.315, 0.440, 0.396

29
CC(C)C/C(O)=C\c1ccccc1
H -4.1141 1.4386 -0.2210
H 4.2807 1.2897 -2.1841
H 2.1528 -2.2751 -1.1356
H 1.1013 -2.3256 1.2210
H -3.3592 -0.7221 -1.3069
C -2.3748 -0.5990 -0.8556
C 2.0679 0.7687 0.3335
H -0.7131 -2.4854 2.3915
H 3.7611 -1.0997 -2.5848
H -3.0821 -0.3682 1.1500
H 1.6292 1.2836 1.1769
H -1.1832 0.9799 1.9809
C -1.0821 0.3929 1.0635
C -2.4697 0.1926 0.4418
H -1.7369 -0.0787 -1.5735
H -0.4655 0.9647 0.3711
C 2.9684 1.4360 -0.4891
O -1.1841 -1.6716 2.1942
H -2.5201 2.1397 -0.4969
C 3.2850 -0.5697 -1.7716
C 2.3800 -1.2327 -0.9532
C 3.5772 0.7719 -1.5478
C 0.7998 -1.3164 0.9522
C 1.7425 -0.5717 0.1028
C -0.3958 -0.8924 1.3891
H 3.2056 2.4724 -0.2925
C -3.1162 1.5502 0.2027
H -3.2033 2.1164 1.1304
H -1.9511 -1.5889 -0.6891